## Computed enthalpies of homolysis of CC#CCCC#N (isolated molecules, 298.15 K, from a machine-learned potential, ±0.4 kcal/mol)

bond,radicals formed,enthalpy of homolysis (kcal/mol)
C-C,[CH3] + [C]#CCCC#N,126.3
C-C,[C]#CC + [CH2]CC#N,124.9
C-C,[CH2]CC#CC + [C]#N,121.3
C-H,CC#CC[CH]C#N + [H],94.1
C-H,[CH2]C#CCCC#N + [H],91.4
C-H,CC#C[CH]CC#N + [H],89.9
C-C,[CH2]C#CC + [CH2]C#N,71.4